Calculated positions (Å), displacements from the relaxed shape (Å), forces (kcal/mol/Å, ±0.2) and work on the way back, half of force times distance (kcal/mol), a distorted molecule. Atoms in the order of the SMILES, hydrogens last

**C=C(C)[C@](N)(C#N)CN(C)C**

{"atoms": ["C", "C", "C", "C", "N", "C", "N", "C", "N", "C", "C", "H", "H", "H", "H", "H", "H", "H", "H", "H", "H", "H", "H", "H", "H", "H"],
 "positions": [[2.289, -0.616, -1.926], [1.847, 0.075, -0.832], [2.448, 1.412, -0.526], [0.767, -0.451, 0.091], [1.111, -0.173, 1.429], [0.566, -1.9, -0.166], [0.361, -3.028, -0.313], [-0.521, 0.301, -0.224], [-1.633, -0.035, 0.696], [-2.557, -1.0, 0.179], [-2.263, 1.151, 1.227], [3.029, -0.221, -2.599], [1.896, -1.627, -2.158], [3.102, 1.711, -1.327], [2.947, 1.427, 0.427], [1.657, 2.166, -0.481], [1.881, -0.757, 1.726], [0.321, -0.428, 1.992], [-0.347, 1.355, -0.142], [-0.841, 0.082, -1.257], [-2.079, -1.878, -0.206], [-3.114, -0.556, -0.67], [-3.245, -1.33, 0.965], [-2.996, 0.845, 1.979], [-1.611, 1.814, 1.732], [-2.792, 1.696, 0.455]],
 "displacements": [[0.012, 0.012, -0.005], [-0.009, 0.005, 0.033], [0.038, -0.013, 0.008], [0.004, 0.0, 0.031], [0.011, 0.018, -0.024], [0.021, -0.001, 0.009], [-0.011, 0.006, 0.008], [0.036, 0.003, 0.007], [-0.03, 0.016, -0.022], [0.006, -0.007, 0.023], [0.026, 0.023, 0.004], [0.003, -0.004, -0.017], [-0.003, -0.013, -0.01], [-0.011, -0.024, -0.024], [0.03, 0.015, -0.001], [0.032, -0.012, -0.02], [0.012, 0.02, -0.023], [0.035, 0.001, -0.019], [-0.018, -0.004, -0.003], [0.014, -0.022, 0.01], [-0.026, 0.003, -0.003], [0.015, -0.007, 0.005], [0.022, -0.036, 0.035], [0.027, 0.02, 0.011], [-0.039, 0.02, 0.033], [0.021, 0.014, 0.024]],
 "forces": [[-28.6, -10.7, 28.3], [28.6, -19.5, -41.8], [-22.2, 5.8, -2.6], [4.9, -0.1, -33.1], [11.7, 0.5, 28.7], [-5.7, 1.3, 2.1], [1.4, -2.7, -0.6], [-41.4, -18.1, -5.2], [46.2, 4.4, 12.3], [-20.3, 10.5, -9.0], [-31.0, -22.9, 1.0], [3.3, 4.6, 0.3], [6.9, 18.9, 3.7], [8.9, -0.1, -3.2], [6.1, -0.3, 6.5], [1.3, 1.4, 3.3], [3.7, 1.0, 1.0], [-10.8, 0.1, 10.4], [7.9, 11.6, 0.7], [6.4, 2.2, 3.1], [12.2, -8.2, -0.9], [-6.2, -4.5, 5.1], [0.7, 5.3, -4.8], [-1.5, -0.1, -3.4], [24.5, 10.5, 6.0], [-6.8, 8.9, -7.9]],
 "work": [[0.3], [0.9], [0.5], [0.5], [0.3], [0.1], [0.0], [0.8], [0.8], [0.2], [0.7], [0.0], [0.2], [0.0], [-0.1], [0.0], [0.0], [0.3], [0.1], [0.0], [0.2], [0.0], [0.2], [0.0], [0.3], [0.1]]}

Sum of the work: 6.1 kcal/mol. Energy above the relaxed shape: 6.1 kcal/mol